## Calculated conformers (gas phase, atoms numbered as in the SMILES, hydrogens last, from a machine-learned potential, ±0.1 kcal/mol)

### O=S(=O)(N[C@H]1C[C@H]2SCOC[C@@H]2N1)c1ccccc1

conformer,shape,relative energy (kcal/mol)
1,O1-S2-N4-C5 -176°; S2-N4-C5-C6 169°; O1-S2-C14-C15 -156°; C6 on C7 equatorial; N13 on C12 equatorial; hydrogen bond N13-H···O3 2.20 Å,0.00
2,O1-S2-N4-C5 174°; S2-N4-C5-C6 153°; O1-S2-C14-C15 -33°; C6 on C7 equatorial; N13 on C12 equatorial,1.09
3,O1-S2-N4-C5 -175°; S2-N4-C5-C6 97°; O1-S2-C14-C15 -148°; C6 on C7 equatorial; N13 on C12 equatorial,1.24
4,O1-S2-N4-C5 26°; S2-N4-C5-C6 81°; O1-S2-C14-C15 -180°; C6 on C7 equatorial; N13 on C12 equatorial,2.06
5,O1-S2-N4-C5 -28°; S2-N4-C5-C6 86°; O1-S2-C14-C15 -171°; C6 on C7 equatorial; N13 on C12 equatorial,2.52

### O=S(=O)(N[C@H]1C[C@@H]2SCOC[C@H]2N1)c1ccccc1

conformer,shape,relative energy (kcal/mol)
1,O1-S2-N4-C5 -51°; S2-N4-C5-C6 115°; O1-S2-C14-C15 13°; C6 on C7 equatorial; N13 on C12 equatorial,0.00
2,O1-S2-N4-C5 158°; S2-N4-C5-C6 95°; O1-S2-C14-C15 -138°; C6 on C7 equatorial; N13 on C12 equatorial,0.29
3,O1-S2-N4-C5 -29°; S2-N4-C5-C6 76°; O1-S2-C14-C15 12°; C6 on C7 equatorial; N13 on C12 equatorial,1.24
4,O1-S2-N4-C5 -22°; S2-N4-C5-C6 -56°; O1-S2-C14-C15 175°; C6 on C7 equatorial; N13 on C12 equatorial; hydrogen bond N13-H···O1 2.24 Å,2.19

### C#CCSCC=O

conformer,shape,relative energy (kcal/mol)
1,C2-C3-S4-C5 -66°; C3-S4-C5-C6 -71°; S4-C5-C6-O7 101°,0.00
2,C2-C3-S4-C5 54°; C3-S4-C5-C6 64°; S4-C5-C6-O7 -5°,1.08
3,C2-C3-S4-C5 -178°; C3-S4-C5-C6 70°; S4-C5-C6-O7 -103°,1.09
4,C2-C3-S4-C5 -64°; C3-S4-C5-C6 75°; S4-C5-C6-O7 -146°,1.28
5,C2-C3-S4-C5 57°; C3-S4-C5-C6 -102°; S4-C5-C6-O7 -128°,1.96

### CO[C@](O)(CF)CCF

conformer,shape,relative energy (kcal/mol)
1,C1-O2-C3-O4 62°; O2-C3-O4-H13 77°; O2-C3-C5-F6 -52°; O2-C3-C7-C8 -53°; C3-C7-C8-F9 -62°,0.00
2,C1-O2-C3-O4 63°; O2-C3-O4-H13 -92°; O2-C3-C5-F6 84°; O2-C3-C7-C8 57°; C3-C7-C8-F9 67°,2.02
3,C1-O2-C3-O4 61°; O2-C3-O4-H13 -90°; O2-C3-C5-F6 83°; O2-C3-C7-C8 -58°; C3-C7-C8-F9 -177°,3.27
4,C1-O2-C3-O4 57°; O2-C3-O4-H13 85°; O2-C3-C5-F6 -164°; O2-C3-C7-C8 -150°; C3-C7-C8-F9 73°,3.43
5,C1-O2-C3-O4 59°; O2-C3-O4-H13 69°; O2-C3-C5-F6 -170°; O2-C3-C7-C8 52°; C3-C7-C8-F9 69°,3.91